## Geometry, computed (isolated molecules, Å, at the energy minimum)

### NS(=O)(=O)[C@@H]1CC[C@@H](C=O)[C@@H]2CCCC[C@@H]21, C11H19NO3S

Rotational constants (GHz): 0.843, 0.333, 0.270

35
C11H19NO3S
H -2.173 -1.052 -4.151
H -0.331 0.206 2.061
H 2.572 -0.782 1.936
H 0.138 2.204 -1.198
H 1.216 0.017 -1.457
H 1.535 1.454 2.253
H 1.073 -1.738 0.173
N -2.504 -0.650 -3.285
C 2.263 -0.197 1.067
S -1.397 0.404 -2.663
O -2.117 1.582 -2.287
H -0.356 1.819 0.432
H 1.709 3.162 0.467
C 0.468 0.137 -0.668
H 0.593 -2.704 2.401
H 3.203 1.615 1.749
H 2.511 2.009 -0.585
C -1.946 -0.500 -0.143
O 0.323 -1.394 3.900
C -0.848 -0.448 -1.196
H -3.400 -0.196 -3.393
H -2.847 -0.945 -0.568
C -0.158 -0.777 1.621
H 3.024 -0.354 0.297
H -2.200 0.513 0.170
C -1.472 -1.321 1.051
C 0.925 -0.712 0.532
O -0.289 0.467 -3.564
C 0.416 1.627 -0.317
C 2.218 1.287 1.415
C 1.766 2.104 0.211
H -1.322 -2.360 0.738
H -2.238 -1.327 1.827
C 0.292 -1.688 2.730
H -0.648 -1.462 -1.557

### NS(=O)(=O)[C@@H]1CC[C@@H](C[C@@H]2NCC[C@@H]2Cl)C1, C10H19ClN2O2S

Rotational constants (GHz): 0.816, 0.215, 0.206

35
C10H19ClN2O2S
H 1.539 1.510 0.245
H 1.813 -0.072 -1.673
C -0.012 -2.441 0.163
H 0.957 -3.420 1.790
H 1.694 -1.247 0.466
C -0.062 0.512 -0.799
Cl -1.120 -2.955 -1.162
H 2.820 -3.940 0.508
H 1.662 -2.915 -1.900
C 1.177 -1.661 -0.409
H 0.422 -0.963 -2.280
N -2.382 3.748 1.774
O -0.745 2.419 3.093
N 2.046 -2.679 -0.993
C -0.342 2.534 0.528
C -1.049 2.699 -0.834
O -2.355 1.264 1.585
H -0.979 3.720 -1.200
H -1.005 1.375 -2.582
C 0.672 -3.659 0.765
H 0.019 -4.526 0.791
H 0.559 2.067 -2.148
C 0.496 1.241 0.426
H -0.626 -1.880 0.862
H 0.466 0.654 1.344
H -3.351 3.542 1.580
H 1.868 -4.762 -0.721
S -1.488 2.367 1.872
H -1.010 0.043 -0.518
C 1.931 -3.860 -0.116
H -2.107 2.454 -0.735
H 0.266 3.396 0.794
C 0.870 -0.538 -1.379
C -0.376 1.668 -1.744
H -2.266 4.306 2.608